Calculated bond dissociation enthalpies of COc1cccc(OCNC(C)=O)c1 (isolated molecules, 298.15 K, machine-learned potential, ±0.6 kcal/mol)

bond	radicals formed	bond dissociation enthalpy (kcal/mol)
C-O	COc1cccc([O])c1 + [CH2]NC(C)=O	63.2
C-O	methyl radical ([CH3]) + CC(=O)NCOc1cccc([O])c1	65.9
C-C	COc1cccc(OCN[C]=O)c1 + methyl radical ([CH3])	89.7
C-H	COc1cccc(O[CH]NC(C)=O)c1 + hydrogen atom ([H])	96.5
C-N	[CH2]Oc1cccc(OC)c1 + CC([NH])=O	97.6
C-N	COc1cccc(OC[NH])c1 + acetyl radical (C[C]=O)	97.7
C-H	[CH2]Oc1cccc(OCNC(C)=O)c1 + hydrogen atom ([H])	97.8
C-H	[CH2]C(=O)NCOc1cccc(OC)c1 + hydrogen atom ([H])	98.6
C-O	methoxy radical (C[O]) + CC(=O)NCOc1c[c]ccc1	102.8
C-O	COc1c[c]ccc1 + CC(=O)NC[O]	102.9
N-H	COc1cccc(OC[N]C(C)=O)c1 + hydrogen atom ([H])	110.3
C-H	COc1c[c]cc(OCNC(C)=O)c1 + hydrogen atom ([H])	112.6
C-H	COc1[c]c(OCNC(C)=O)ccc1 + hydrogen atom ([H])	113.4
C-H	COc1cc[c]c(OCNC(C)=O)c1 + hydrogen atom ([H])	115.5
C-H	COc1[c]ccc(OCNC(C)=O)c1 + hydrogen atom ([H])	115.5